## Bonds broken and formed (computed, isolated molecules, 298.15 K, bond dissociation enthalpies in kJ/mol, ±3 kJ/mol)

COP(=O)(OC)Oc1ccc(C=O)cc1 + [H][H] -> COP(=O)(O)OC + O=Cc1ccccc1; broken O-C in COP(=O)(OC)Oc1ccc(C=O)cc1 442.2, H-H in [H][H] 435.4; formed O-H in COP(=O)(O)OC 475.8, C-H in O=Cc1ccccc1 472.1; ΔH 877.6 - 947.9 = -70.3 kJ/mol

CSc1cc(C(=O)OCN2CCCCC2)ccc1NN + O -> CSc1cc(C(=O)O)ccc1NN + OCN1CCCCC1; broken C-O in CSc1cc(C(=O)OCN2CCCCC2)ccc1NN 419.6, O-H in O 496.4; formed C-O in CSc1cc(C(=O)O)ccc1NN 457.5, O-H in OCN1CCCCC1 438.3; ΔH 916.0 - 895.8 = 20.2 kJ/mol